## Geometry, computed (gas phase, Å, at the energy minimum)

43
C13H22F3N5
C 2.3757 0.5832 0.0918
N 0.8975 -2.8960 1.8545
C -1.4358 0.8707 0.3850
H 2.2184 1.2446 0.9455
H -2.3450 -1.0786 0.3489
C -0.2145 -2.4052 1.3466
H -0.8458 1.4275 1.1121
N -0.5229 0.5405 -0.7209
H 0.3651 2.3675 -0.2399
F -1.0552 -2.8842 -0.8035
H -1.9309 -0.7137 -1.6522
C 1.8709 1.2101 -1.2035
F -2.2726 -3.4421 0.8880
H -3.1189 -1.1124 2.7172
H 1.8515 -0.3517 0.2870
H -1.7679 0.8767 -2.4211
C -1.8776 -0.4256 1.0844
N 0.0538 -0.3731 2.5076
H -0.5142 -0.3489 -2.6148
H -2.4340 0.5011 2.9533
C -1.0086 -3.3414 0.4534
C -2.8696 -0.1751 2.2196
N 1.1667 -0.8588 3.0438
C 0.4010 1.6281 -1.0451
H 2.3278 2.9429 -2.4333
H -3.1817 1.2419 -0.6257
H 3.1137 -0.0143 -2.4738
C 1.5532 -2.0740 2.6776
C 2.6691 2.4758 -1.5078
H 1.6769 0.6106 -3.2863
C 2.0543 0.2115 -2.3428
H 3.4430 0.3687 0.0190
H 2.5703 3.2050 -0.7019
H -3.7794 0.2755 1.8356
N -2.5950 1.6881 0.0681
H 1.5395 -0.7245 -2.1277
H 2.4787 -2.4304 3.1050
C -0.6459 -1.1012 1.6359
H 0.0828 2.1454 -1.9622
F -0.4931 -4.5567 0.4234
H -2.3056 2.5796 -0.3124
H 3.7280 2.2412 -1.6203
C -1.2235 0.0718 -1.9081
SMILES: C[C@H](c1nncnc1C(F)(F)F)[C@H](N)N(C)CC(C)(C)C

23
C9H12FN
H -1.7630 0.0025 -2.3529
H -2.3449 -1.6908 -0.5439
N 3.0726 0.4013 1.3472
C 1.5754 -0.7184 -0.1607
C -0.7806 0.1202 -1.8943
H 0.0011 1.7099 1.5892
H -0.1025 -0.5924 -2.3620
C 2.8177 -0.5271 0.4096
C 0.7546 1.0407 1.2074
H -2.0282 0.7195 1.2698
H -0.6811 -2.2755 -0.5623
H 1.4528 -1.4874 -0.9093
C -1.9073 0.8579 0.1952
H 3.6595 -1.1378 0.1135
C 0.4951 0.0834 0.2378
C -0.8795 -0.1106 -0.3825
H -2.8742 0.6803 -0.2748
C -1.3527 -1.5436 -0.1158
H -0.4187 1.1254 -2.1101
F 2.2899 2.0569 2.6349
H -1.6305 1.8955 0.0081
C 2.0523 1.1313 1.7015
H -1.4078 -1.7413 0.9545
SMILES: CC(C)(C)c1ccnc(F)c1

27
C10H14ClOP
C 1.0866 -1.3330 -1.3594
H -0.8893 -1.6200 0.3137
C 2.4275 -1.5342 -1.0486
H -2.8159 0.1732 -0.6502
P -1.3795 1.2020 0.9601
C 3.2325 -0.4335 -0.7912
O -1.7844 -1.3951 0.0434
C -0.1259 0.2903 1.9503
H -2.6898 1.3824 2.9882
C 0.5389 -0.0496 -1.4045
Cl 4.9033 -0.6716 -0.4041
H -1.1062 1.1570 -2.0303
H -0.4751 -0.7031 2.2366
H 0.9727 2.0409 -1.1936
H 0.8195 0.2115 1.4162
C 1.3780 1.0382 -1.1582
C -1.7782 -0.0402 -0.3832
C 2.7211 0.8562 -0.8517
H 2.8475 -2.5284 -1.0139
C -2.8363 0.8827 2.0312
H -1.2855 -0.5619 -2.3938
H 3.3671 1.7004 -0.6612
H -2.9774 -0.1848 2.2006
H 0.4597 -2.1876 -1.5814
H -3.7323 1.2965 1.5706
H 0.0512 0.8606 2.8621
C -0.9299 0.1509 -1.6478
SMILES: CP(C)[C@H](O)Cc1ccc(Cl)cc1